## Calculated bond lengths and angles of CNC[C@H](C)[C@@H]1CCN(C=O)CS1 (gas phase, atoms numbered as in the SMILES, hydrogens last)

bond: length (Å)
C1-N2: 1.455
N2-C3: 1.454
C3-C4: 1.528
C4-C5: 1.528
C4-C6: 1.535
C6-C7: 1.525
C7-C8: 1.525
C8-N9: 1.451
N9-C10: 1.360
C10=O11: 1.213
N9-C12: 1.434
C12-S13: 1.815
S13-C6: 1.827
C1-H14: 1.090
C1-H15: 1.098
C1-H16: 1.088
N2-H17: 1.012
C3-H18: 1.091
C3-H19: 1.101
C4-H20: 1.095
C5-H21: 1.090
C5-H22: 1.092
C5-H23: 1.088
C6-H24: 1.094
C7-H25: 1.093
C7-H26: 1.091
C8-H27: 1.086
C8-H28: 1.093
C10-H29: 1.101
C12-H30: 1.091
C12-H31: 1.088

angle: value (degrees)
C1-N2-C3: 111.7
N2-C3-C4: 112.2
C3-C4-C5: 110.6
C3-C4-C6: 111.8
C5-C4-C6: 111.5
C4-C6-C7: 113.5
C4-C6-S13: 107.6
C7-C6-S13: 110.5
C6-C7-C8: 113.2
C7-C8-N9: 112.2
C8-N9-C10: 120.2
C8-N9-C12: 115.9
C10-N9-C12: 120.8
N9-C10-O11: 125.1